Electron affinities of radicals (calculated, gas phase, 298.15 K, ±0.02 eV):

| radical | anion | electron affinity (eV) |
| --- | --- | --- |
| COc1ccc2c(c1)[N]C(F)=N2 | COc1ccc2nc(F)[n-]c2c1 | 3.077 |